# Conformers (computed, isolated molecules, atoms numbered as in the SMILES, hydrogens last, machine-learned potential, ±0.1 kcal/mol)

## C#CCCOC(=O)OCC(F)(F)F

conformer: shape | energy above the lowest (kcal/mol)
1: C2-C3-C4-O5 -176°; C3-C4-O5-C6 -81°; C4-O5-C6-O7 -1°; O5-C6-O8-C9 -177°; C6-O8-C9-C10 100° | 0.00
2: C2-C3-C4-O5 175°; C3-C4-O5-C6 81°; C4-O5-C6-O7 0°; O5-C6-O8-C9 -177°; C6-O8-C9-C10 101° | 0.15
3: C2-C3-C4-O5 -176°; C3-C4-O5-C6 -82°; C4-O5-C6-O7 -1°; O5-C6-O8-C9 179°; C6-O8-C9-C10 -180° | 0.22
4: C2-C3-C4-O5 -180°; C3-C4-O5-C6 -179°; C4-O5-C6-O7 0°; O5-C6-O8-C9 -180°; C6-O8-C9-C10 180° | 0.39
5: C2-C3-C4-O5 60°; C3-C4-O5-C6 78°; C4-O5-C6-O7 1°; O5-C6-O8-C9 -179°; C6-O8-C9-C10 179° | 0.69

## CP(C)COCCc1ccccc1

1: C1-P2-C4-O5 49°; P2-C4-O5-C6 174°; C4-O5-C6-C7 -175°; O5-C6-C7-C8 63°; C6-C7-C8-C9 -94° | 0.00
2: C1-P2-C4-O5 49°; P2-C4-O5-C6 168°; C4-O5-C6-C7 -177°; O5-C6-C7-C8 61°; C6-C7-C8-C9 -92° | 0.02
3: C1-P2-C4-O5 47°; P2-C4-O5-C6 168°; C4-O5-C6-C7 -178°; O5-C6-C7-C8 62°; C6-C7-C8-C9 -90° | 0.03
4: C1-P2-C4-O5 51°; P2-C4-O5-C6 -180°; C4-O5-C6-C7 180°; O5-C6-C7-C8 -180°; C6-C7-C8-C9 88° | 0.37
5: C1-P2-C4-O5 50°; P2-C4-O5-C6 -114°; C4-O5-C6-C7 171°; O5-C6-C7-C8 -64°; C6-C7-C8-C9 90° | 0.54

## C=CC/C=C\[C@@H](C=O)c1ccc(N)cc1

1: C1-C2-C3-C4 117°; C2-C3-C4-C5 102°; C4-C5-C6-C7 173°; C5-C6-C7-O8 7°; C5-C6-C9-C10 -53° | 0.00
2: C1-C2-C3-C4 -11°; C2-C3-C4-C5 93°; C4-C5-C6-C7 126°; C5-C6-C7-O8 7°; C5-C6-C9-C10 107° | 0.48
3: C1-C2-C3-C4 -11°; C2-C3-C4-C5 94°; C4-C5-C6-C7 131°; C5-C6-C7-O8 8°; C5-C6-C9-C10 107° | 0.51
4: C1-C2-C3-C4 7°; C2-C3-C4-C5 -97°; C4-C5-C6-C7 163°; C5-C6-C7-O8 7°; C5-C6-C9-C10 -45° | 0.56
5: C1-C2-C3-C4 8°; C2-C3-C4-C5 -83°; C4-C5-C6-C7 130°; C5-C6-C7-O8 5°; C5-C6-C9-C10 -64° | 0.62

## C/N=C(\Cc1ccco1)c1ccncc1

1: N2-C3-C4-C5 91°; C3-C4-C5-C6 -5°; N2-C3-C10-C11 16° | 0.00
2: N2-C3-C4-C5 90°; C3-C4-C5-C6 -8°; N2-C3-C10-C11 -165° | 0.01
3: N2-C3-C4-C5 99°; C3-C4-C5-C6 127°; N2-C3-C10-C11 10° | 0.75
4: N2-C3-C4-C5 80°; C3-C4-C5-C6 -115°; N2-C3-C10-C11 20° | 0.91

## CS[C@@H]1SCC[C@@H](C(=O)O)C[C@]2(NC(C)=O)CCSCC[C@@H]12

1: C1-S2-C3-S4 -79°; C6-C7-C8-O9 23°; C7-C8-O10-H32 -176°; C11-C12-N13-C14 -63°; C12-N13-C14-C15 -180° | 0.00
2: C1-S2-C3-S4 -63°; C6-C7-C8-O9 105°; C7-C8-O10-H32 178°; C11-C12-N13-C14 -168°; C12-N13-C14-C15 -177° | 1.88
3: C1-S2-C3-S4 -77°; C6-C7-C8-O9 23°; C7-C8-O10-H32 -176°; C11-C12-N13-C14 -60°; C12-N13-C14-C15 177° | 2.23
4: C1-S2-C3-S4 -62°; C6-C7-C8-O9 -134°; C7-C8-O10-H32 177°; C11-C12-N13-C14 -59°; C12-N13-C14-C15 172° | 2.86
5: C1-S2-C3-S4 55°; C6-C7-C8-O9 -107°; C7-C8-O10-H32 -178°; C11-C12-N13-C14 59°; C12-N13-C14-C15 -174° | 4.59

## CS[C@@H]1SCC[C@H](C(=O)O)C[C@@]2(NC(C)=O)CCSCC[C@@H]12

1: C1-S2-C3-S4 -65°; C6-C7-C8-O9 -97°; C7-C8-O10-H32 -177°; C11-C12-N13-C14 63°; C12-N13-C14-C15 -178° | 0.00
2: C1-S2-C3-S4 -60°; C6-C7-C8-O9 -170°; C7-C8-O10-H32 176°; C11-C12-N13-C14 63°; C12-N13-C14-C15 -167°; hydrogen bond N13-H···O9 2.11 Å | 2.44
3: C1-S2-C3-S4 -61°; C6-C7-C8-O9 -35°; C7-C8-O10-H32 -179°; C11-C12-N13-C14 61°; C12-N13-C14-C15 -172° | 2.85
4: C1-S2-C3-S4 -64°; C6-C7-C8-O9 92°; C7-C8-O10-H32 -8°; C11-C12-N13-C14 59°; C12-N13-C14-C15 -177° | 4.35
5: C1-S2-C3-S4 -66°; C6-C7-C8-O9 -147°; C7-C8-O10-H32 176°; C11-C12-N13-C14 -173°; C12-N13-C14-C15 173°; hydrogen bond N13-H···O9 1.88 Å | 5.22